Bonds broken and formed (computed, gas phase, 298.15 K, bond dissociation enthalpies in kJ/mol, ±2 kJ/mol)

C#CCC(C)C(F)(F)F + water (O) → hydroxyacetylene (C#CO) + CC(C)C(F)(F)F: ΔH 78.9 kJ/mol
  broken: C-C in C#CCC(C)C(F)(F)F 525.5, O-H in water (O) 496.4
  formed: C-O in hydroxyacetylene (C#CO) 512.3, C-H in CC(C)C(F)(F)F 430.7

CC(=O)OCNc1cccc(S)c1 + hydrogen chloride (Cl) → CC(=O)OCNc1ccc(Cl)c(S)c1 + hydrogen ([H][H]): ΔH 62.8 kJ/mol
  broken: C-H in CC(=O)OCNc1cccc(S)c1 476.5, Cl-H in hydrogen chloride (Cl) 431.1
  formed: C-Cl in CC(=O)OCNc1ccc(Cl)c(S)c1 409.4, H-H in hydrogen ([H][H]) 435.4

CSCC(C)(C)NC(C)=O + ammonia (N) → methylamine (CN) + CSCC(C)NC(C)=O: ΔH 53.2 kJ/mol
  broken: C-C in CSCC(C)(C)NC(C)=O 345.2, N-H in ammonia (N) 448.6
  formed: C-N in methylamine (CN) 352.4, C-H in CSCC(C)NC(C)=O 388.2